A distorted molecule, computed positions (Å) and forces (kJ/mol/Å, ±0.9). Atoms in the order of the SMILES, hydrogens last

CC(=O)OCSC(=O)CO:

Energy above the relaxed shape: 346.5 kJ/mol

Positions:
C1 2.608 -1.370 1.501
C2 1.400 -0.764 1.161
O3 1.009 0.429 1.092
O4 0.397 -1.828 0.865
C5 -0.848 -1.338 0.413
S6 -1.023 -0.906 -1.118
C7 -1.286 0.801 -0.972
O8 -1.906 1.361 0.175
C9 -1.104 1.841 -2.022
O10 -1.751 3.122 -1.907
H11 2.513 -1.917 2.316
H12 3.036 -1.918 0.800
H13 3.280 -0.527 1.915
H14 -1.247 -0.631 1.175
H15 -1.477 -2.345 0.623
H16 -1.461 1.331 -3.010
H17 0.039 2.031 -2.195
H18 -1.958 3.060 -0.967

Forces:
C1 264.3 542.5 202.0
C2 -671.9 290.4 -191.2
O3 191.2 -399.8 31.2
O4 292.2 192.4 9.8
C5 -190.7 -406.6 735.0
S6 -2.9 193.4 -552.9
C7 -403.2 460.3 648.6
O8 327.8 -319.3 -545.7
C9 163.5 -32.7 -375.5
O10 60.7 -221.5 77.6
H11 -88.3 -283.3 346.9
H12 179.0 -209.9 -323.7
H13 -59.6 -117.8 -118.3
H14 12.2 -1.1 -91.3
H15 92.8 216.7 -72.2
H16 56.4 90.8 132.3
H17 -177.4 -53.5 43.6
H18 -45.9 58.8 43.7